## Isomers (computed, isolated molecules, 298.15 K)

### C9H7NO3S (±0.2 kcal/mol)

isomer: ΔH relative to the lowest isomer listed (kcal/mol)
- C=C/C=C(/C(=O)c1cccs1)[N+](=O)[O-]: 0.8
- C=C/C=C(\C(=O)c1cccs1)[N+](=O)[O-]: 0.0

### C15H12O3 (±0.8 kcal/mol)

- O=C(O)c1cccc(/C=C\Oc2ccccc2)c1: 20.0
- O=CCOC(=O)c1cccc(-c2ccccc2)c1: 16.1
- O=C(O)c1cccc(C(=O)Cc2ccccc2)c1: 0.0

### C11H17NO2S2 (±0.7 kcal/mol)

- CSCNS(=O)(=O)c1cccc(C(C)C)c1: 3.8
- CSc1cccc(S(=O)(=O)NCC(C)C)c1: 3.3
- CSc1cc(C)cc(S(=O)(=O)NC(C)C)c1: 0.0
- CC(C)(C)CNS(=O)(=O)c1cccc(S)c1: 0.0

### C5H5F3O4S (±0.6 kcal/mol)

- CS(=O)(=O)CC(=C=O)OC(F)(F)F: 11.4
- CS(=O)(=O)C(=C=O)COC(F)(F)F: 0.0